## Computed reaction enthalpies from bond strengths (gas phase, 298.15 K, bond dissociation enthalpies in kJ/mol, ±1.9 kJ/mol)

N#CCN=[N+]=[N-] + [H][H] → CN=[N+]=[N-] + C#N
Broken: C-C in N#CCN=[N+]=[N-] 446, H-H in [H][H] 435
Formed: C-H in CN=[N+]=[N-] 384, C-H in C#N 528
ΔH = 881 - 912 = -31 kJ/mol

O=Cc1cscc1C=O + S → O=Cc1cscc1S + C=O
Broken: C-C in O=Cc1cscc1C=O 421, S-H in S 380
Formed: C-S in O=Cc1cscc1S 385, C-H in C=O 368
ΔH = 801 - 753 = 48 kJ/mol